# Conformers (calculated, gas phase, atoms numbered as in the SMILES, hydrogens last, from a machine-learned potential, ±0.1 kcal/mol)

## CP(C)COCCC(=O)O

{"conformer": "1", "shape": "C1-P2-C4-O5 50°; P2-C4-O5-C6 178°; C4-O5-C6-C7 -171°; O5-C6-C7-C8 69°; C6-C7-C8-O9 29°", "energy_above_the_lowest_kcal_per_mol": 0.00}
{"conformer": "2", "shape": "C1-P2-C4-O5 51°; P2-C4-O5-C6 -179°; C4-O5-C6-C7 180°; O5-C6-C7-C8 -180°; C6-C7-C8-O9 0°", "energy_above_the_lowest_kcal_per_mol": 0.40}
{"conformer": "3", "shape": "C1-P2-C4-O5 -50°; P2-C4-O5-C6 -178°; C4-O5-C6-C7 176°; O5-C6-C7-C8 -58°; C6-C7-C8-O9 128°", "energy_above_the_lowest_kcal_per_mol": 0.42}
{"conformer": "4", "shape": "C1-P2-C4-O5 50°; P2-C4-O5-C6 177°; C4-O5-C6-C7 175°; O5-C6-C7-C8 -66°; C6-C7-C8-O9 -142°; hydrogen bond O10-H···O5 1.80 Å", "energy_above_the_lowest_kcal_per_mol": 1.04}
{"conformer": "5", "shape": "C1-P2-C4-O5 -74°; P2-C4-O5-C6 -73°; C4-O5-C6-C7 -167°; O5-C6-C7-C8 70°; C6-C7-C8-O9 31°", "energy_above_the_lowest_kcal_per_mol": 1.51}

## CC(=O)N[C@H]1C=C(c2ccc(F)cc2)C1

{"conformer": "1", "shape": "C1-C2-N4-C5 177°; C2-N4-C5-C6 173°; C6-C7-C8-C9 1°", "energy_above_the_lowest_kcal_per_mol": 0.00}
{"conformer": "2", "shape": "C1-C2-N4-C5 175°; C2-N4-C5-C6 178°; C6-C7-C8-C9 -179°", "energy_above_the_lowest_kcal_per_mol": 0.05}
{"conformer": "3", "shape": "C1-C2-N4-C5 -179°; C2-N4-C5-C6 145°; C6-C7-C8-C9 177°", "energy_above_the_lowest_kcal_per_mol": 0.10}
{"conformer": "4", "shape": "C1-C2-N4-C5 -12°; C2-N4-C5-C6 179°; C6-C7-C8-C9 2°", "energy_above_the_lowest_kcal_per_mol": 2.04}
{"conformer": "5", "shape": "C1-C2-N4-C5 176°; C2-N4-C5-C6 -52°; C6-C7-C8-C9 176°", "energy_above_the_lowest_kcal_per_mol": 2.08}

## C=C(C)CN=C=N

{"conformer": "1", "shape": "C1-C2-C4-N5 -125°; C2-C4-N5-C6 112°", "energy_above_the_lowest_kcal_per_mol": 0.00}
{"conformer": "2", "shape": "C1-C2-C4-N5 -121°; C2-C4-N5-C6 100°", "energy_above_the_lowest_kcal_per_mol": 0.02}
{"conformer": "3", "shape": "C1-C2-C4-N5 -124°; C2-C4-N5-C6 121°", "energy_above_the_lowest_kcal_per_mol": 0.15}
{"conformer": "4", "shape": "C1-C2-C4-N5 0°; C2-C4-N5-C6 168°", "energy_above_the_lowest_kcal_per_mol": 0.25}

## NCc1cccc(NC(=O)c2nccs2)c1/N=C/[C@H]1CCOS1

{"conformer": "1", "shape": "H24-N1-C2-C3 58°; N1-C2-C3-C4 -90°; C6-C7-N8-C9 5°; C7-N8-C9-O10 1°; N8-C9-C11-N12 -1°", "energy_above_the_lowest_kcal_per_mol": 0.00}
{"conformer": "2", "shape": "H24-N1-C2-C3 -55°; N1-C2-C3-C4 97°; C6-C7-N8-C9 -13°; C7-N8-C9-O10 4°; N8-C9-C11-N12 2°; hydrogen bond N8-H···N12 2.20 Å", "energy_above_the_lowest_kcal_per_mol": 1.73}
{"conformer": "3", "shape": "H24-N1-C2-C3 -173°; N1-C2-C3-C4 5°; C6-C7-N8-C9 -16°; C7-N8-C9-O10 5°; N8-C9-C11-N12 3°; hydrogen bond N8-H···N12 2.21 Å", "energy_above_the_lowest_kcal_per_mol": 2.72}
{"conformer": "4", "shape": "H24-N1-C2-C3 57°; N1-C2-C3-C4 86°; C6-C7-N8-C9 -16°; C7-N8-C9-O10 6°; N8-C9-C11-N12 2°; hydrogen bond N8-H···N12 2.21 Å", "energy_above_the_lowest_kcal_per_mol": 2.92}
{"conformer": "5", "shape": "H24-N1-C2-C3 -176°; N1-C2-C3-C4 103°; C6-C7-N8-C9 -13°; C7-N8-C9-O10 7°; N8-C9-C11-N12 6°; hydrogen bond N8-H···N12 2.18 Å", "energy_above_the_lowest_kcal_per_mol": 3.95}